Electron affinities of radicals, calculated (gas phase, 298.15 K, from a machine-learned potential, ±2 kJ/mol)

| radical | anion | electron affinity (kJ/mol) |
| --- | --- | --- |
| COC1CCC([N]C(C)=O)C1 | COC1CCC([N-]C(C)=O)C1 | 267 |
| [CH2]C(=O)NC1CCC(OC)C1 | [CH2-]C(=O)NC1CCC(OC)C1 | 150 |
| [CH2]S(=O)(=O)C1CCC(C(F)(F)F)C1 | [CH2-]S(=O)(=O)C1CCC(C(F)(F)F)C1 | 246 |
| CS(=O)(=O)[C]1CCC(C(F)(F)F)C1 | CS(=O)(=O)[C-]1CCC(C(F)(F)F)C1 | 197 |
| [CH2]S(=O)(=O)C1CCC(C(N)=O)C1 | [CH2-]S(=O)(=O)C1CCC(C(N)=O)C1 | 263 |
| CS(=O)(=O)[C]1CCC(C(N)=O)C1 | CS(=O)(=O)[C-]1CCC(C(N)=O)C1 | 205 |
| CS(=O)(=O)C1CC[C](C(N)=O)C1 | CS(=O)(=O)C1CC[C-](C(N)=O)C1 | 185 |
| CS(=O)(=O)C1CCC(C([NH])=O)C1 | CS(=O)(=O)C1CCC(C([NH-])=O)C1 | 320 |
| [CH2]S(=O)(=O)C1CCC(Cc2ccccc2)C1 | [CH2-]S(=O)(=O)C1CCC(Cc2ccccc2)C1 | 223 |
| CS(=O)(=O)[C]1CCC(Cc2ccccc2)C1 | CS(=O)(=O)[C-]1CCC(Cc2ccccc2)C1 | 169 |
| [CH2]S(=O)(=O)C1CCC(S(C)(=O)=O)C1 | [CH2-]S(=O)(=O)C1CCC(S(C)(=O)=O)C1 | 262 |
| CS(=O)(=O)[C]1CCC(S(C)(=O)=O)C1 | CS(=O)(=O)[C-]1CCC(S(C)(=O)=O)C1 | 216 |